## Isomers of C11H12FN (computed, gas phase, 298.15 K, machine-learned potential, ±0.6 kcal/mol)

{"isomer": "CC[C@H](C#N)Cc1ccc(F)cc1", "delta_h_relative_to_the_lowest_isomer_listed_kcal_per_mol": 0.0}
{"isomer": "CCC[C@H](C#N)c1ccc(F)cc1", "delta_h_relative_to_the_lowest_isomer_listed_kcal_per_mol": 1.4}
{"isomer": "N#Cc1ccc(CCCCF)cc1", "delta_h_relative_to_the_lowest_isomer_listed_kcal_per_mol": 1.5}
{"isomer": "C=C(C)/C=N/Cc1ccc(F)cc1", "delta_h_relative_to_the_lowest_isomer_listed_kcal_per_mol": 20.1}
{"isomer": "C=C/C(Cc1ccc(F)cc1)=N/C", "delta_h_relative_to_the_lowest_isomer_listed_kcal_per_mol": 24.1}
{"isomer": "C=CCN/C=C/c1ccc(F)cc1", "delta_h_relative_to_the_lowest_isomer_listed_kcal_per_mol": 27.4}
{"isomer": "Fc1ccc(/C=N/CC2CC2)cc1", "delta_h_relative_to_the_lowest_isomer_listed_kcal_per_mol": 29.4}
{"isomer": "C=C[C@H](N/C=C\\F)c1ccccc1", "delta_h_relative_to_the_lowest_isomer_listed_kcal_per_mol": 32.5}